**Geometry, calculated (gas phase, Å, at the energy minimum)**

40
C16H16F2N2O2S2
C 1.8895 0.7929 -1.8124
C -0.5474 -0.1276 -1.1973
H 1.4613 -3.5216 1.6512
S 2.2470 1.4894 -0.3020
C -2.7672 -1.0950 1.8171
H 2.7610 -1.6651 2.7024
S 0.9257 -0.6334 -2.0797
C 2.5534 1.5290 -2.7637
F -0.0709 -2.9225 -0.7725
F -0.8839 -2.8824 1.2005
C -0.2314 -2.0959 0.3052
C -2.7770 0.7520 0.1854
O -0.7196 1.3564 -3.8992
N 3.1995 2.7000 -0.9889
C -1.1899 1.0508 -1.5969
H -0.4549 0.3983 2.3820
H -0.1058 3.7644 -3.4827
H 3.8492 -2.8431 1.9558
C 3.0821 -2.0968 1.7567
C -2.2944 1.4920 -0.8785
H -2.7957 2.4053 -1.1682
H 0.3338 3.3953 -1.7917
H 2.2175 -3.1591 0.0868
H -2.8826 -2.1663 1.6768
H -3.7779 -0.6980 1.9384
N 3.2754 2.5727 -2.2689
H -2.4375 -1.3125 3.9741
H 3.5156 -1.3094 1.1427
C -2.1694 -0.4336 0.5981
C -1.0312 -0.8707 -0.1027
H -1.3188 3.8351 -2.1834
C 1.9196 -2.7400 1.0466
C -2.0146 -0.8390 3.0953
C -0.4399 3.3082 -2.5560
O 0.9531 -1.6977 0.8097
H -3.6464 1.1013 0.7253
H -0.4601 0.0438 4.1937
C -0.9222 -0.0897 3.2266
H 2.5188 1.3551 -3.8268
C -0.7637 1.8574 -2.7990
SMILES: C=CCc1ccc(C(C)=O)c(Sc2cnns2)c1C(F)(F)OCC

45
C17H25NO2
H -1.3274 -0.7584 -2.9115
C 1.9036 0.2742 0.1296
C 0.5355 0.1935 0.4632
O -4.6591 -0.9267 -3.2753
H -2.1550 0.8068 0.5021
C 1.1558 -0.0542 2.7963
H 3.9932 2.1225 3.5723
H -6.0699 -0.0668 -2.1276
H 3.3186 -1.4132 -1.6270
C 3.5612 -0.0388 3.5625
H 3.2965 -0.7821 4.3164
H -4.3291 -0.8757 -0.5937
H 3.6786 2.5060 5.9507
H -1.9669 -0.9222 0.2119
H -4.4563 0.8789 -0.4494
C -5.0216 0.0965 -2.3677
C -1.8175 0.0734 -0.2340
O 1.3134 -1.5807 -2.1214
H 0.8519 -0.1677 3.8294
C -4.1582 0.0683 -1.1183
C 3.5559 1.5199 5.5272
H -4.9287 1.0735 -2.8615
H 2.7798 -0.6070 -3.1040
H -2.4218 -1.8614 -2.0809
H -0.8581 -0.0345 2.0890
H -3.1970 0.1855 -4.2074
H -2.5093 1.1798 -1.9171
C 0.1826 0.0291 1.8082
C 2.5090 0.0048 2.4817
H -0.1298 -0.1046 -1.4016
H 3.2852 0.7175 6.2014
C 3.7307 1.2970 4.2257
C -2.3456 -0.8675 -2.5315
H 1.1898 -1.9799 -1.2562
H 4.5108 -0.3490 3.1200
H 1.6317 1.1227 -1.8170
C 2.8530 0.1696 1.1419
C -2.6803 0.1894 -1.4798
C -3.3158 -0.7802 -3.6974
C 2.5158 -0.8177 -2.0693
H 3.3071 1.0031 -1.2974
H 3.9019 0.2365 0.8718
C 2.3465 0.4840 -1.2943
N -0.4250 0.3286 -0.5394
H -3.1355 -1.5727 -4.4202
SMILES: C=CCc1ccc(NCC2CCOCC2)c(CCO)c1

45
C16H21F3N2O2S
C -2.8237 1.2247 -0.5007
F -3.6788 2.2230 -0.1507
C -0.1929 3.2731 -2.4081
C -1.3414 3.0200 -1.4425
H 0.7723 -1.2953 -3.3421
N 1.2952 -0.3773 -1.4729
C 0.3832 0.7596 -1.3997
H -0.9692 3.0861 -0.4190
H 0.3168 -2.5004 3.8128
C 0.0155 -3.5268 0.0705
H 2.2654 0.4679 0.3054
C 0.2056 -3.2242 1.4110
H -0.4310 -4.4677 -0.2175
O -3.5146 0.0941 -0.7792
H 1.8367 0.0751 5.1462
H -0.5345 -0.0586 3.2079
H 0.1914 -2.8132 -1.9431
H -1.3566 -0.4233 -1.7934
H 2.4166 -1.5828 -2.7338
C -0.9723 0.5621 -2.0622
H 0.1756 0.9195 -0.3412
H 0.1571 4.2995 -2.3224
H 2.5462 0.4427 2.8481
H -2.6753 1.7115 -2.5267
H -0.1124 -3.9274 2.1697
C 1.2121 -1.1243 0.8294
H 1.9332 -1.8397 3.6396
C -1.9830 1.6503 -1.6858
C 0.9503 -1.3889 -0.5292
F -2.0512 1.0304 0.6091
N 1.8164 0.1112 1.1440
S 1.2489 2.2379 -2.0206
C 0.3689 -2.5979 -0.8996
H 1.9675 -0.0025 -3.4010
C 0.9342 0.3838 4.6315
C 0.3729 -0.3901 3.7014
H 0.4983 1.3304 4.9156
H -0.5028 3.0960 -3.4368
C 1.6187 -0.8481 -2.8149
C 0.7898 -2.0247 1.8170
C 0.9038 -1.7367 3.2964
H -2.1007 3.7920 -1.5609
O 2.8798 -0.0424 2.0851
H -3.9910 -0.1746 0.0133
F -0.8409 0.5763 -3.4499
SMILES: C=CCc1cccc(N(C)[C@H]2SCC[C@H](C(O)(F)F)[C@H]2F)c1NO

45
C16H21F3N2O2S
C 0.6808 0.5740 -2.9790
O -3.4298 -0.1222 1.5229
C 0.2528 1.3333 -1.8978
H -2.0687 -0.8155 3.5223
C 0.0099 -1.3102 3.6687
F -2.6124 -0.8667 -0.4086
C -0.6229 2.5555 -2.0773
H 0.3546 -0.2797 3.5723
C -1.1672 2.7303 -3.4601
F -3.3437 -2.2865 1.0402
H 3.3129 -0.9118 2.2233
H -0.0624 3.4533 -1.7973
C -1.3070 -1.1421 1.5459
H -1.4679 2.4799 -1.3851
C 1.4750 -0.5549 -2.7983
H 1.6158 -2.7861 0.6953
O 1.1732 1.9026 1.5054
C -2.6926 -1.0996 0.9352
H 1.8062 -1.1283 -3.6518
C 0.6405 0.9498 -0.6010
H -1.3354 3.8655 -5.2260
C 1.3918 -0.2152 -0.4116
N 0.1615 1.6697 0.5151
H -1.7053 -2.5072 3.1658
H 0.4023 0.8777 -3.9782
H -1.8234 1.9464 -3.8218
H -0.2497 4.5723 -3.9086
H 3.5098 0.3219 0.9601
H 1.3452 0.9866 1.7895
H 2.4162 -1.8390 -1.3644
H -0.1260 2.6014 0.2566
H -0.0190 -1.5546 4.7294
C -0.9036 3.7763 -4.2401
H -4.3225 -0.1697 1.1650
H -0.4404 -1.8424 -0.2949
N 1.6761 -0.6691 0.9373
H 3.6470 -1.4008 0.5519
C 1.8237 -0.9464 -1.5165
S 1.2407 -2.4346 2.9696
C 3.1251 -0.6710 1.1808
F -0.7774 -3.3847 0.9211
C -1.3594 -1.4826 3.0325
C -0.3813 -2.0646 0.7689
H -0.9242 -0.1251 1.4196
C 1.0808 -1.9861 1.2238
SMILES: C=CCc1cccc(N(C)[C@H]2SCC[C@H](C(O)(F)F)[C@@H]2F)c1NO